Reaction enthalpies from bond strengths, computed (isolated molecules, 298.15 K, bond dissociation enthalpies in kJ/mol, from a machine-learned potential, ±3 kJ/mol):

O=[N+]([O-])c1cccc(C=CCc2ccccc2)c1 + Cl (hydrogen chloride) -> Clc1ccccc1 (chlorobenzene) + CC=Cc1cccc([N+](=O)[O-])c1
Broken: C-C in O=[N+]([O-])c1cccc(C=CCc2ccccc2)c1 353.1, Cl-H in Cl (hydrogen chloride) 431.1
Formed: C-Cl in Clc1ccccc1 (chlorobenzene) 405.4, C-H in CC=Cc1cccc([N+](=O)[O-])c1 348.7
ΔH = 784.2 - 754.1 = 30.1 kJ/mol

OCC=Cc1cccc(-c2ccccc2)c1 + CCl (chloromethane) -> Cc1cccc(-c2ccccc2)c1 + OCC=CCl
Broken: C-C in OCC=Cc1cccc(-c2ccccc2)c1 488.9, C-Cl in CCl (chloromethane) 349.7
Formed: C-C in Cc1cccc(-c2ccccc2)c1 431.5, C-Cl in OCC=CCl 396.9
ΔH = 838.6 - 828.4 = 10.2 kJ/mol